## Bond dissociation enthalpies of C=CC(OC(=O)CF)C1CC1 (computed, gas phase, 298.15 K, machine-learned potential, ±2 kJ/mol)

bond: radicals formed, bond dissociation enthalpy (kJ/mol)
- C-C: vinyl radical ([CH]=C) + O=C(CF)O[CH]C1CC1, 409
- C-O: C=C[CH]C1CC1 + [O]C(=O)CF, 319
- C-O: C=CC([O])C1CC1 + O=[C]CF, 420
- C-C: C=CC(O[C]=O)C1CC1 + [CH2]F, 377
- C-F: [CH2]C(=O)OC(C=C)C1CC1 + fluorine atom ([F]), 437
- C-C: C=C[CH]OC(=O)CF + [CH]1CC1, 353
- C-H: [CH]=CC(OC(=O)CF)C1CC1 + hydrogen atom ([H]), 468
- C-H: C=[C]C(OC(=O)CF)C1CC1 + hydrogen atom ([H]), 459
- C-H: C=C[C](OC(=O)CF)C1CC1 + hydrogen atom ([H]), 358
- C-H: C=CC(OC(=O)[CH]F)C1CC1 + hydrogen atom ([H]), 391
- C-H: C=CC(OC(=O)CF)[C]1CC1 + hydrogen atom ([H]), 451
- C-H: C=CC(OC(=O)CF)C1[CH]C1 + hydrogen atom ([H]), 457